**Conformers (calculated, gas phase, atoms numbered as in the SMILES, hydrogens last, machine-learned potential, ±0.4 kJ/mol)**

COCC(=O)CC(F)(F)F

| conformer | shape | ΔE (kJ/mol) |
| --- | --- | --- |
| 1 | C1-O2-C3-C4 170°; O2-C3-C4-O5 151°; C3-C4-C6-C7 -76°; C4-C6-C7-F8 -180° | 0.00 |
| 2 | C1-O2-C3-C4 -179°; O2-C3-C4-O5 176°; C3-C4-C6-C7 -180°; C4-C6-C7-F8 180° | 0.31 |
| 3 | C1-O2-C3-C4 74°; O2-C3-C4-O5 -145°; C3-C4-C6-C7 79°; C4-C6-C7-F8 180° | 3.81 |
| 4 | C1-O2-C3-C4 77°; O2-C3-C4-O5 -149°; C3-C4-C6-C7 178°; C4-C6-C7-F8 -61° | 3.94 |
| 5 | C1-O2-C3-C4 -74°; O2-C3-C4-O5 -3°; C3-C4-C6-C7 49°; C4-C6-C7-F8 -69° | 6.19 |

COCC(=O)CCC(C)=O

| conformer | shape | ΔE (kJ/mol) |
| --- | --- | --- |
| 1 | C1-O2-C3-C4 74°; O2-C3-C4-O5 -151°; C3-C4-C6-C7 -170°; C4-C6-C7-C8 67°; C6-C7-C8-C9 -164° | 0.00 |
| 2 | C1-O2-C3-C4 -175°; O2-C3-C4-O5 -162°; C3-C4-C6-C7 169°; C4-C6-C7-C8 -66°; C6-C7-C8-C9 161° | 1.32 |
| 3 | C1-O2-C3-C4 -75°; O2-C3-C4-O5 4°; C3-C4-C6-C7 -143°; C4-C6-C7-C8 62°; C6-C7-C8-C9 -176° | 3.00 |
| 4 | C1-O2-C3-C4 72°; O2-C3-C4-O5 4°; C3-C4-C6-C7 -144°; C4-C6-C7-C8 65°; C6-C7-C8-C9 -174° | 5.16 |

COCC(=O)CCF

| conformer | shape | ΔE (kJ/mol) |
| --- | --- | --- |
| 1 | C1-O2-C3-C4 -177°; O2-C3-C4-O5 -174°; C3-C4-C6-C7 177°; C4-C6-C7-F8 179° | 0.00 |
| 2 | C1-O2-C3-C4 70°; O2-C3-C4-O5 -145°; C3-C4-C6-C7 -149°; C4-C6-C7-F8 71° | 1.49 |
| 3 | C1-O2-C3-C4 -177°; O2-C3-C4-O5 -149°; C3-C4-C6-C7 54°; C4-C6-C7-F8 55° | 2.82 |
| 4 | C1-O2-C3-C4 75°; O2-C3-C4-O5 -142°; C3-C4-C6-C7 48°; C4-C6-C7-F8 56° | 4.18 |
| 5 | C1-O2-C3-C4 75°; O2-C3-C4-O5 -3°; C3-C4-C6-C7 -180°; C4-C6-C7-F8 179° | 5.37 |

COCC(=O)CCN

| conformer | shape | ΔE (kJ/mol) |
| --- | --- | --- |
| 1 | C1-O2-C3-C4 177°; O2-C3-C4-O5 167°; C3-C4-C6-C7 -175°; C4-C6-C7-N8 66°; C6-C7-N8-H18 -74° | 0.00 |
| 2 | C1-O2-C3-C4 72°; O2-C3-C4-O5 -147°; C3-C4-C6-C7 -171°; C4-C6-C7-N8 64°; C6-C7-N8-H18 167° | 1.72 |
| 3 | C1-O2-C3-C4 -179°; O2-C3-C4-O5 179°; C3-C4-C6-C7 -177°; C4-C6-C7-N8 66°; C6-C7-N8-H18 57° | 3.21 |
| 4 | C1-O2-C3-C4 -77°; O2-C3-C4-O5 8°; C3-C4-C6-C7 -170°; C4-C6-C7-N8 64°; C6-C7-N8-H18 -75° | 3.99 |
| 5 | C1-O2-C3-C4 73°; O2-C3-C4-O5 3°; C3-C4-C6-C7 -168°; C4-C6-C7-N8 64°; C6-C7-N8-H18 -75° | 4.22 |

COCC(=O)C[N+](=O)[O-]

| conformer | shape | ΔE (kJ/mol) |
| --- | --- | --- |
| 1 | C1-O2-C3-C4 -165°; O2-C3-C4-O5 -158°; C3-C4-C6-N7 49°; C4-C6-N7-O8 31° | 0.00 |
| 2 | C1-O2-C3-C4 -77°; O2-C3-C4-O5 1°; C3-C4-C6-N7 -16°; C4-C6-N7-O8 -89° | 10.43 |

COCC(=O)Cc1ccco1

| conformer | shape | ΔE (kJ/mol) |
| --- | --- | --- |
| 1 | C1-O2-C3-C4 -172°; O2-C3-C4-O5 -145°; C3-C4-C6-C7 58°; C4-C6-C7-C8 -114° | 0.00 |
| 2 | C1-O2-C3-C4 73°; O2-C3-C4-O5 -138°; C3-C4-C6-C7 57°; C4-C6-C7-C8 -112° | 2.62 |
| 3 | C1-O2-C3-C4 77°; O2-C3-C4-O5 -6°; C3-C4-C6-C7 39°; C4-C6-C7-C8 -114° | 3.10 |
| 4 | C1-O2-C3-C4 73°; O2-C3-C4-O5 2°; C3-C4-C6-C7 -36°; C4-C6-C7-C8 114° | 3.67 |
| 5 | C1-O2-C3-C4 -74°; O2-C3-C4-O5 -2°; C3-C4-C6-C7 -77°; C4-C6-C7-C8 -90° | 3.99 |